Vibrations (calculated, gas phase, harmonic)

C(=N\c1ncnc(CNc2ccccc2)n1)/c1cncnn1, C14H12N8

Frequencies (harmonic, cm-1): 19, 27, 32, 44, 65, 81, 100, 120, 166, 177, 200, 230, 241, 259, 290, 357, 380, 414, 425, 462, 475, 517, 549, 562, 596, 607, 627, 640, 658, 676, 704, 731, 762, 780, 826, 830, 840, 870, 888, 894, 943, 974, 991, 1002, 1004, 1010, 1013, 1016, 1021, 1037, 1049, 1050, 1086, 1103, 1143, 1160, 1170, 1181, 1201, 1202, 1246, 1268, 1302, 1305, 1311, 1344, 1348, 1363, 1379, 1400, 1442, 1451, 1452, 1482, 1504, 1530, 1550, 1557, 1583, 1608, 1613, 1637, 1660, 1694, 2963, 3058, 3108, 3170, 3183, 3192, 3194, 3200, 3202, 3212, 3213, 3587
Zero-point energy: 6.992 eV
Entropy at 298.15 K (vibrations below 60 cm^-1 counted as 60): 578.2 J/(mol K)
Rotational constants (GHz): 0.521, 0.103, 0.087

CCC(=O)c1cccc(C(F)(F)F)c1, C10H9F3O

Frequencies (harmonic, cm-1): 3, 40, 80, 102, 124, 164, 208, 223, 284, 317, 329, 350, 400, 421, 487, 490, 561, 590, 645, 653, 675, 710, 746, 808, 836, 840, 929, 964, 985, 1017, 1018, 1028, 1095, 1095, 1114, 1122, 1180, 1188, 1211, 1238, 1290, 1320, 1350, 1361, 1396, 1424, 1465, 1472, 1502, 1508, 1526, 1640, 1660, 1749, 3032, 3058, 3069, 3136, 3141, 3197, 3212, 3214, 3218
Zero-point energy: 4.662 eV
Entropy at 298.15 K (vibrations below 60 cm^-1 counted as 60): 471.0 J/(mol K)
Rotational constants (GHz): 1.229, 0.383, 0.309

O=[N+]([O-])CC(O)(O)O, C2H5NO5

Frequencies (harmonic, cm-1): 60, 114, 210, 242, 293, 359, 365, 435, 520, 533, 585, 602, 656, 774, 872, 950, 960, 1059, 1122, 1176, 1229, 1332, 1348, 1385, 1412, 1465, 1481, 1621, 3120, 3207, 3709, 3820, 3834
Zero-point energy: 2.533 eV
Entropy at 298.15 K (vibrations below 60 cm^-1 counted as 60): 367.6 J/(mol K)
Rotational constants (GHz): 3.944, 1.501, 1.368

O=C(Oc1ccccc1)[C@H]1CC[C@H]2CCCC[C@H]2CC1, C18H24O2

Frequencies (harmonic, cm-1): 13, 20, 29, 45, 81, 102, 129, 170, 183, 207, 235, 279, 299, 309, 342, 357, 377, 404, 416, 418, 440, 504, 506, 530, 569, 580, 601, 623, 699, 711, 722, 742, 778, 801, 827, 831, 840, 856, 861, 883, 890, 926, 931, 938, 976, 981, 988, 996, 1002, 1003, 1022, 1044, 1054, 1059, 1078, 1094, 1094, 1104, 1116, 1133, 1147, 1164, 1170, 1172, 1184, 1211, 1230, 1238, 1244, 1258, 1278, 1290, 1294, 1321, 1323, 1333, 1337, 1347, 1351, 1361, 1369, 1374, 1376, 1385, 1389, 1397, 1412, 1416, 1423, 1483, 1488, 1490, 1492, 1495, 1500, 1502, 1509, 1528, 1530, 1644, 1648, 1811, 2981, 3009, 3012, 3018, 3020, 3025, 3032, 3034, 3042, 3057, 3060, 3062, 3064, 3072, 3073, 3075, 3083, 3085, 3113, 3186, 3195, 3205, 3212, 3216
Zero-point energy: 10.575 eV
Entropy at 298.15 K (vibrations below 60 cm^-1 counted as 60): 560.1 J/(mol K)
Rotational constants (GHz): 1.259, 0.127, 0.123